Conformers of CP(C)C#CCC(F)(F)F (calculated, gas phase, atoms numbered as in the SMILES, hydrogens last, machine-learned potential, ±0.1 kcal/mol)

{"conformer": "1", "shape": "C5-C6-C7-F8 -61°", "relative_energy_kcal_per_mol": 0.00}
{"conformer": "2", "shape": "C5-C6-C7-F8 -59°", "relative_energy_kcal_per_mol": 0.38}